**Conformers (computed, gas phase, atoms numbered as in the SMILES, hydrogens last, ±0.004 eV)**

NCc1cccc(CCC=O)c1

conformer,shape,relative energy (eV)
1,H13-N1-C2-C3 59°; N1-C2-C3-C4 90°; C6-C7-C8-C9 85°; C7-C8-C9-C10 77°; C8-C9-C10-O11 12°,0.000
2,H13-N1-C2-C3 65°; N1-C2-C3-C4 40°; C6-C7-C8-C9 85°; C7-C8-C9-C10 77°; C8-C9-C10-O11 11°,0.003
3,H13-N1-C2-C3 -64°; N1-C2-C3-C4 134°; C6-C7-C8-C9 96°; C7-C8-C9-C10 -75°; C8-C9-C10-O11 -12°,0.003
4,H13-N1-C2-C3 -177°; N1-C2-C3-C4 41°; C6-C7-C8-C9 91°; C7-C8-C9-C10 -180°; C8-C9-C10-O11 -1°,0.004
5,H13-N1-C2-C3 58°; N1-C2-C3-C4 -89°; C6-C7-C8-C9 88°; C7-C8-C9-C10 180°; C8-C9-C10-O11 0°,0.005

O=Cc1cc2ccccc2[nH]1

conformer,shape,relative energy (eV)
1,O1-C2-C3-C4 -180°,0.000
2,O1-C2-C3-C4 0°,0.182

c1nn[nH]c1NC[C@@H]1CCCCS[C@@H]2CCCCC[C@H]12

conformer,shape,relative energy (eV)
1,N4-C5-N6-C7 -177°; C5-N6-C7-C8 -178°; N6-C7-C8-C9 -179°,0.000
2,N4-C5-N6-C7 51°; C5-N6-C7-C8 53°; N6-C7-C8-C9 -179°,0.001
3,N4-C5-N6-C7 177°; C5-N6-C7-C8 177°; N6-C7-C8-C9 -68°,0.003
4,N4-C5-N6-C7 -178°; C5-N6-C7-C8 75°; N6-C7-C8-C9 -179°,0.013
5,N4-C5-N6-C7 -168°; C5-N6-C7-C8 156°; N6-C7-C8-C9 54°,0.021

c1nn[nH]c1NC[C@@H]1CCCCS[C@H]2CCCCC[C@@H]12

conformer,shape,relative energy (eV)
1,N4-C5-N6-C7 178°; C5-N6-C7-C8 -75°; N6-C7-C8-C9 -58°,0.000
2,N4-C5-N6-C7 -54°; C5-N6-C7-C8 176°; N6-C7-C8-C9 -67°,0.022
3,N4-C5-N6-C7 175°; C5-N6-C7-C8 176°; N6-C7-C8-C9 -78°,0.040
4,N4-C5-N6-C7 34°; C5-N6-C7-C8 -88°; N6-C7-C8-C9 -73°,0.047
5,N4-C5-N6-C7 -30°; C5-N6-C7-C8 -172°; N6-C7-C8-C9 76°,0.084

N#CCCC(=O)Cc1ccccc1

conformer,shape,relative energy (eV)
1,C2-C3-C4-C5 -179°; C3-C4-C5-O6 7°; C4-C5-C7-C8 76°; C5-C7-C8-C9 66°,0.000
2,C2-C3-C4-C5 179°; C3-C4-C5-O6 1°; C4-C5-C7-C8 65°; C5-C7-C8-C9 69°,0.005
3,C2-C3-C4-C5 68°; C3-C4-C5-O6 22°; C4-C5-C7-C8 66°; C5-C7-C8-C9 52°,0.018
4,C2-C3-C4-C5 -70°; C3-C4-C5-O6 -18°; C4-C5-C7-C8 52°; C5-C7-C8-C9 71°,0.033